Distorted molecules, calculated positions (Å) and forces (kcal/mol/Å, ±0.2). Atoms in the order of the SMILES, hydrogens last

**O=C(CO)COc1ccccc1**

Energy above the relaxed shape: 35.0 kcal/mol

22
positions, forces
O 2.889 0.164 -1.581 -44.1 -17.9 72.7
C 2.199 0.265 -0.513 48.2 48.8 -91.5
C 1.854 1.702 -0.164 -38.0 -67.8 79.9
O 2.301 2.600 -1.004 -14.1 81.6 -2.4
C 1.830 -0.861 0.378 -96.8 -21.6 -115.7
O 0.768 -0.664 1.225 -6.4 14.1 24.1
C -0.493 -0.578 0.715 3.0 -19.1 -47.8
C -0.778 -0.729 -0.682 42.2 -13.2 34.2
C -2.096 -0.765 -1.082 3.4 19.9 -20.1
C -3.142 -0.508 -0.214 18.3 -1.7 20.5
C -2.805 -0.332 1.126 -69.1 1.3 64.3
C -1.518 -0.443 1.620 24.5 22.1 45.3
H 2.305 1.813 0.841 -0.5 3.0 0.3
H 0.754 1.732 0.068 15.3 5.7 -12.3
H 2.758 2.218 -1.701 30.3 -34.0 -45.8
H 2.616 -1.138 0.863 110.0 -30.7 83.0
H 1.665 -1.762 -0.308 -0.6 23.6 14.9
H 0.091 -0.948 -1.356 -30.3 9.6 9.1
H -2.251 -0.794 -2.140 -8.3 -8.8 -9.9
H -4.163 -0.458 -0.522 -7.6 0.3 -5.4
H -3.678 -0.177 1.943 48.1 -6.6 -49.3
H -1.167 -0.293 2.722 -27.6 -8.8 -47.9

**CC1=CCC[C@H]1c1ccco1**

Energy above the relaxed shape: 48.1 kcal/mol

23
positions, forces
C 0.413 -1.268 -1.846 99.4 21.0 -87.1
C -0.548 -0.592 -1.137 -136.8 36.3 42.0
C -1.880 -0.826 -1.201 -10.6 11.4 27.4
C -2.787 0.107 -0.337 86.2 2.2 -1.6
C -1.601 0.847 0.606 -1.7 -213.7 -97.5
C -0.379 0.616 -0.294 55.3 76.6 23.5
C 0.847 0.545 0.594 2.7 -10.2 -28.0
C 1.974 1.283 0.706 25.9 3.2 24.9
C 2.811 0.627 1.763 -53.7 27.2 -67.3
C 2.095 -0.453 2.032 33.8 -81.7 73.4
O 0.971 -0.607 1.365 -33.9 33.2 -18.4
H 0.089 -2.013 -2.565 -3.3 -6.1 10.1
H 1.254 -1.539 -1.252 11.9 -21.9 14.1
H 0.959 -0.466 -2.503 -18.9 -25.8 14.9
H -2.316 -1.621 -1.772 -2.9 -7.7 -7.4
H -3.449 -0.407 0.303 -21.3 -14.8 10.5
H -3.301 0.780 -1.003 -6.9 11.5 1.2
H -1.903 1.703 0.822 -42.8 180.1 38.5
H -1.523 0.238 1.495 2.2 -3.9 4.7
H -0.191 1.607 -0.921 -8.2 -45.4 18.6
H 2.285 2.182 0.166 -12.4 -9.6 5.5
H 3.782 0.904 1.975 35.3 7.6 20.4
H 2.270 -1.314 2.746 0.6 30.5 -22.6

**C=CC[C@H](CCl)C(=O)O**

Energy above the relaxed shape: 176.3 kcal/mol

18
positions, forces
C -1.849 1.408 -1.531 -65.6 90.4 -11.9
C -1.612 0.168 -1.344 104.9 -24.5 35.3
C -0.127 -0.032 -1.088 -87.7 -275.9 55.7
C 0.173 -0.509 0.389 -96.1 37.9 21.0
C -0.078 0.650 1.481 293.3 -193.5 -6.2
Cl 1.207 1.842 1.123 7.7 17.3 -5.8
C 1.400 -1.095 0.614 384.2 -127.3 -62.1
O 2.548 -1.493 -0.217 -157.8 68.2 0.0
O 2.007 -1.536 1.776 -67.1 16.6 112.1
H -1.206 2.280 -1.464 12.5 -14.4 -9.6
H -2.874 1.681 -1.638 -17.1 10.7 -2.7
H -2.322 -0.542 -1.046 -19.1 -24.2 -8.4
H 0.278 -1.138 -1.633 -27.9 69.8 20.5
H 0.478 0.584 -1.456 108.5 129.4 -57.3
H -0.342 -1.493 0.745 -19.2 37.3 -19.4
H 0.400 0.165 2.369 -39.7 18.2 0.4
H -0.811 1.157 1.467 -237.9 130.1 4.2
H 2.981 -1.870 2.020 -75.8 34.0 -65.7

**CC(=O)C[C@H]1C(=O)NC(=O)[C@@H]1C(C)C**

Energy above the relaxed shape: 29.7 kcal/mol

29
positions, forces
C 0.543 -0.039 -3.874 51.9 13.5 18.2
C -0.084 -0.155 -2.514 -31.5 -27.6 2.1
O -1.001 -0.962 -2.298 35.5 31.1 -3.6
C 0.431 0.793 -1.445 7.8 -0.8 -27.6
C -0.255 0.682 -0.170 -94.2 24.9 48.8
C -1.810 1.016 -0.309 -29.5 -19.5 -40.4
O -2.345 1.895 -1.001 32.4 -39.9 45.7
N -2.514 -0.041 0.362 40.3 48.9 -32.0
C -1.720 -1.058 0.835 32.5 105.7 -17.3
O -2.129 -1.906 1.517 -21.2 -84.4 42.1
C -0.266 -0.612 0.589 6.2 -58.9 12.9
C 0.556 -0.709 1.907 48.0 -6.8 -52.5
C 2.103 -0.433 1.530 -32.1 -32.1 31.4
C 0.089 0.187 2.946 42.6 61.7 11.0
H 0.210 -0.830 -4.519 -3.8 -1.7 -7.7
H 1.695 -0.054 -3.766 -39.4 -6.2 -2.6
H 0.378 0.970 -4.258 -8.4 -4.8 -4.7
H 0.400 1.805 -1.858 0.1 -1.4 3.3
H 1.446 0.560 -1.205 24.9 -2.8 -11.1
H -0.027 1.463 0.547 20.1 8.7 -2.2
H -3.494 -0.087 0.396 -29.4 0.9 -0.6
H 0.085 -1.445 -0.005 10.8 -0.9 -12.7
H 0.493 -1.705 2.320 -2.6 -12.6 -8.9
H 2.725 -0.612 2.417 -5.4 11.4 -1.0
H 2.216 0.559 1.163 5.2 19.8 -3.8
H 2.509 -1.138 0.814 -8.3 -2.9 -9.9
H 0.661 0.105 3.841 18.0 -5.3 15.4
H -0.864 0.048 3.267 -70.0 -15.4 11.5
H 0.180 1.249 2.684 -0.9 -2.3 -3.8

**COc1ccc([C@H]2CC[C@H](OC)C2=O)cc1**

Energy above the relaxed shape: 12.4 kcal/mol

32
positions, forces
C -3.859 -3.625 1.489 -13.0 62.5 -30.6
O -2.522 -3.533 1.836 19.6 -18.7 12.7
C -1.807 -2.442 1.492 -44.6 26.5 -24.9
C -2.411 -1.340 0.771 25.2 -27.8 24.2
C -1.650 -0.246 0.459 59.4 -27.7 37.1
C -0.263 -0.179 0.863 -21.1 -21.8 -11.0
C 0.565 1.009 0.457 3.7 -3.4 37.0
C 2.081 0.959 0.796 -18.1 14.0 10.8
C 2.681 2.038 -0.087 6.9 -8.4 -13.3
C 1.981 1.829 -1.401 -36.1 8.8 -21.9
O 2.030 2.964 -2.263 7.7 3.3 55.7
C 1.705 2.731 -3.569 -12.6 -38.9 -27.7
C 0.507 1.391 -0.992 61.1 21.0 13.9
O -0.438 1.451 -1.696 -38.8 -1.2 -27.4
C 0.279 -1.272 1.544 -20.8 -10.1 -2.8
C -0.501 -2.420 1.863 28.8 30.1 -5.8
H -4.428 -2.771 1.947 5.4 -18.9 -7.3
H -4.221 -4.541 1.827 -12.0 -32.8 14.0
H -3.986 -3.549 0.381 -0.2 -3.4 15.8
H -3.444 -1.359 0.521 -11.9 -2.1 -4.8
H -2.029 0.558 -0.057 -22.3 36.2 -25.1
H 0.156 1.861 1.029 1.9 1.8 -9.3
H 2.460 0.007 0.498 9.5 -18.1 -2.4
H 2.286 1.116 1.868 -3.2 -3.5 -11.7
H 2.440 3.018 0.278 -1.1 13.1 4.9
H 3.751 1.947 -0.234 3.3 2.2 6.3
H 2.359 0.966 -1.941 10.3 -8.5 -2.3
H 1.821 3.628 -4.127 1.9 18.7 -6.8
H 0.686 2.346 -3.695 1.8 4.9 1.4
H 2.373 1.975 -4.001 1.9 0.1 -2.1
H 1.311 -1.298 1.834 7.0 3.9 1.6
H -0.066 -3.257 2.382 0.3 -1.9 1.7

**N#C[C@](N)(O)Cc1ccc([N+](=O)[O-])cc1**

Energy above the relaxed shape: 181.4 kcal/mol

24
positions, forces
N -3.049 -0.279 -1.244 -327.8 -506.6 -234.0
C -2.530 0.509 -0.886 340.1 557.0 265.4
C -1.755 1.691 -0.213 28.7 -57.0 114.9
N -2.628 2.696 0.551 23.1 -43.1 -76.4
O -0.834 2.231 -1.096 8.8 -16.2 -1.2
C -0.954 1.047 1.171 -17.9 -89.6 -87.7
C 0.077 -0.026 0.671 -28.0 223.6 34.2
C -0.332 -1.190 0.528 136.1 -180.1 -65.3
C 0.694 -2.110 0.090 -119.9 -125.9 -11.8
C 1.864 -1.738 -0.397 120.6 76.0 4.4
N 2.958 -2.575 -0.732 -58.7 -203.2 -17.7
O 2.583 -3.796 -0.738 -12.1 17.1 9.5
O 4.082 -2.419 -1.064 54.1 88.4 -5.5
C 2.394 -0.454 -0.259 -284.2 -17.5 39.7
C 1.268 0.364 0.192 200.6 102.1 -1.3
H -1.997 3.409 0.985 -17.1 -15.4 -29.5
H -2.997 2.908 -0.382 -26.4 55.7 23.6
H -0.149 1.523 -1.248 -18.6 24.3 2.4
H -1.614 0.499 1.873 -2.5 18.3 -14.8
H -0.439 1.787 1.626 29.2 62.3 30.6
H -1.207 -1.489 0.735 -143.4 -56.2 37.8
H 0.411 -3.329 -0.056 20.1 85.8 13.4
H 3.292 -0.172 -0.331 153.1 50.1 -23.0
H 1.820 1.442 0.414 -57.9 -49.7 -7.7